Computed bond strengths (gas phase, 298.15 K, machine-learned potential, ±0.03 eV)

**C[Si](C)(C)CC(=O)C(O)c1ccc(F)cc1**

bond: radicals formed; bond dissociation enthalpy (eV)
C-F: C[Si](C)(C)CC(=O)C(O)c1cc[c]cc1 + fluorine atom, [F]; 5.471
C-H: C[Si](C)(C)CC(=O)C(O)c1c[c]c(F)cc1 + hydrogen atom, [H]; 4.998
C-H: C[Si](C)(C)CC(=O)C(O)c1[c]cc(F)cc1 + hydrogen atom, [H]; 4.885
O-H: C[Si](C)(C)CC(=O)C([O])c1ccc(F)cc1 + hydrogen atom, [H]; 4.569
C-H: [CH2][Si](C)(C)CC(=O)C(O)c1ccc(F)cc1 + hydrogen atom, [H]; 4.387
C-H: C[Si](C)(C)[CH]C(=O)C(O)c1ccc(F)cc1 + hydrogen atom, [H]; 4.122
C-Si: methyl radical, [CH3] + C[Si](C)CC(=O)C(O)c1ccc(F)cc1; 4.029
C-C: [CH2][Si](C)(C)C + O=[C]C(O)c1ccc(F)cc1; 3.894
C-Si: C[Si](C)C + [CH2]C(=O)C(O)c1ccc(F)cc1; 3.869
C-C: C[Si](C)(C)CC(=O)[CH]O + Fc1cc[c]cc1; 3.739
C-O: C[Si](C)(C)CC(=O)[CH]c1ccc(F)cc1 + hydroxyl radical, [OH]; 3.524
C-H: C[Si](C)(C)CC(=O)[C](O)c1ccc(F)cc1 + hydrogen atom, [H]; 3.326
C-C: C[Si](C)(C)C[C]=O + O[CH]c1ccc(F)cc1; 3.080

**Cc1ccc(CC(=O)C(O)C(=O)O)cc1**

O-H: Cc1ccc(CC(=O)C(O)C([O])=O)cc1 + hydrogen atom, [H]; 4.904
C-H: Cc1c[c]c(CC(=O)C(O)C(=O)O)cc1 + hydrogen atom, [H]; 4.895
C-H: Cc1[c]cc(CC(=O)C(O)C(=O)O)cc1 + hydrogen atom, [H]; 4.885
C-O: Cc1ccc(CC(=O)C(O)[C]=O)cc1 + hydroxyl radical, [OH]; 4.819
O-H: Cc1ccc(CC(=O)C([O])C(=O)O)cc1 + hydrogen atom, [H]; 4.805
C-C: methyl radical, [CH3] + O=C(O)C(O)C(=O)Cc1cc[c]cc1; 4.496
C-C: Cc1cc[c]cc1 + [CH2]C(=O)C(O)C(=O)O; 4.246
C-O: Cc1ccc(CC(=O)[CH]C(=O)O)cc1 + hydroxyl radical, [OH]; 3.948
C-H: [CH2]c1ccc(CC(=O)C(O)C(=O)O)cc1 + hydrogen atom, [H]; 3.883
C-H: Cc1ccc([CH]C(=O)C(O)C(=O)O)cc1 + hydrogen atom, [H]; 3.587
C-C: [CH2]c1ccc(C)cc1 + O=[C]C(O)C(=O)O; 3.382
C-H: Cc1ccc(CC(=O)[C](O)C(=O)O)cc1 + hydrogen atom, [H]; 3.366
C-C: Cc1ccc(CC(=O)[CH]O)cc1 + O=[C]O; 3.238
C-C: Cc1ccc(C[C]=O)cc1 + O=C(O)[CH]O; 3.076

**Cc1ccc(CC(=O)C(O)[SiH3])cc1**

C-H: Cc1c[c]c(CC(=O)C(O)[SiH3])cc1 + hydrogen atom, [H]; 4.892
C-H: Cc1[c]cc(CC(=O)C(O)[SiH3])cc1 + hydrogen atom, [H]; 4.880
C-C: methyl radical, [CH3] + O=C(Cc1cc[c]cc1)C(O)[SiH3]; 4.494
O-H: Cc1ccc(CC(=O)C([O])[SiH3])cc1 + hydrogen atom, [H]; 4.258
C-C: Cc1cc[c]cc1 + [CH2]C(=O)C(O)[SiH3]; 4.234
Si-H: Cc1ccc(CC(=O)C(O)[SiH2])cc1 + hydrogen atom, [H]; 4.005
C-H: [CH2]c1ccc(CC(=O)C(O)[SiH3])cc1 + hydrogen atom, [H]; 3.879
C-O: Cc1ccc(CC(=O)[CH][SiH3])cc1 + hydroxyl radical, [OH]; 3.754
C-H: Cc1ccc([CH]C(=O)C(O)[SiH3])cc1 + hydrogen atom, [H]; 3.583
C-C: Cc1ccc(C[C]=O)cc1 + O[CH][SiH3]; 3.428
C-H: Cc1ccc(CC(=O)[C](O)[SiH3])cc1 + hydrogen atom, [H]; 3.391
C-C: [CH2]c1ccc(C)cc1 + O=[C]C(O)[SiH3]; 3.242
C-Si: Cc1ccc(CC(=O)[CH]O)cc1 + [SiH3]; 2.836